## Heats of reaction (calculated, gas phase, 298.15 K, from a machine-learned potential, ±0.6 kcal/mol)

reaction: ΔH (kcal/mol); ΔG (kcal/mol); log10 K
CN(C)C1=CCC1 + Cl -> CN(C)C1(Cl)CCC1: -19.9; -8.5; 6.2
CN(C)C1=CCC1 + O -> CN(C)C1CCC1O: -9.7; 2.0; -1.5
N#CCC(O)CN -> N#CCC=CN + O: 8.4; -3.2; 2.3
N#CCC(O)CN + ClCl -> N#CCC(O)C(N)Cl + Cl: -34.4; -33.7; 24.7
C#CC=CC(=O)CSC + C -> C#C + CC=CC(=O)CSC: 7.2; 7.0; -5.1
C#CC=CC(=O)CSC + O -> C#CCC(O)C(=O)CSC: -8.0; 3.7; -2.7
NCc1cc(CF)on1 + O[N+](=O)[O-] -> NCc1noc(CF)c1[N+](=O)[O-] + O: -25.0; -22.7; 16.6
NCc1cc(CF)on1 + ClCl -> NC(Cl)c1cc(CF)on1 + Cl: -32.3; -31.4; 23.0
[SiH3]CC1CC1 + ClCl -> [SiH3]CC1CC1Cl + Cl: -28.4; -28.1; 20.6
[SiH3]CC1CC1 + [H][H] -> CC(C)C[SiH3]: -37.5; -29.6; 21.7
O=C(O)C1CCCCN1 + CO -> COC(=O)C1CCCCN1 + O: -4.8; -4.0; 2.9
O=C(O)C1CCCCN1 + ClCl -> O=C(O)C1CC(Cl)CCN1 + Cl: -31.2; -30.8; 22.5
NC1CC(=O)NC1=O + ClCl -> NC1C(=O)NC(=O)C1Cl + Cl: -24.7; -23.8; 17.4
NC1CC(=O)NC1=O + ClCl -> NC1(Cl)CC(=O)NC1=O + Cl: -32.4; -31.5; 23.1
NN1CCN(O)CC1 + ClCl -> NN1CCN(O)C(Cl)C1 + Cl: -32.5; -31.6; 23.1
NN1CCN(O)CC1 + ClCl -> NN1CCN(O)CC1Cl + Cl: -31.8; -31.1; 22.8